## Calculated bonds broken and formed (isolated molecules, 298.15 K, bond dissociation enthalpies in kJ/mol, ±2 kJ/mol)

CC(=O)OC1CCCC1[N+](=O)[O-] + C -> COC(C)=O + O=[N+]([O-])C1CCCC1; broken O-C in CC(=O)OC1CCCC1[N+](=O)[O-] 363, C-H in C 438; formed O-C in COC(C)=O 365, C-H in O=[N+]([O-])C1CCCC1 405; ΔH 801 - 770 = 31 kJ/mol